Computed enthalpies of isomers (gas phase, 298.15 K)

C9H8N2O2 (±0.6 kcal/mol)

isomer,relative enthalpy (kcal/mol)
NC(=O)CC(=C=O)c1ccncc1,0.0
N#C[C@](O)(CC=O)c1ccncc1,13.0
N#Cc1ccc(C/C(O)=N/O)cc1,23.2
N#Cc1ccc(/C(CO)=N/O)cc1,35.5
C=C(/C=C/[N+](=O)[O-])c1ccncc1,80.5
Nc1ccc(C#CC[N+](=O)[O-])cc1,87.9
NCC#Cc1ccc([N+](=O)[O-])cc1,91.4
Nc1ccc(C2=C[C@H]2[N+](=O)[O-])cc1,94.7

C8H17O2P (±0.2 kcal/mol)

isomer,relative enthalpy (kcal/mol)
CP(C)[C@H](O)[C@@H](O)CC1CC1,0.0
CP(C)[C@H](O)[C@H](O)CC1CC1,1.1

C8H15NOS (±0.2 kcal/mol)

isomer,relative enthalpy (kcal/mol)
C1CC[C@H](N[C@H]2CS2)COC1,0.0
C1CC[C@H](N[C@@H]2CS2)COC1,2.4